Calculated positions (Å) and forces (eV/Å, ±0.009), one bond to hydrogen stretched or pressed. Atoms in the order of the SMILES, hydrogens last

molecule                     bond     relaxed length (Å)  length (Å)  force on H, away from its neighbour (eV/Å)  energy above the relaxed shape (eV)
NCC(=S)C=O                   N1–H8    1.011               1.113       -3.201                                      0.179
COc1ccnc(O)c1                O8–H15   0.965               1.253       -5.727                                      1.142
CS[C@@H](Br)CC(C)=O          C1–H10   1.087               0.999       3.739                                       0.149
CC(C)(C)[SiH2]OCOc1ccccc1    C1–H15   1.091               1.005       3.690                                       0.149
COP(=O)(CC(=O)CC(C)(C)C)OC   C10–H22  1.091               1.200       -2.610                                      0.158
CO[C@@H]1CC[C@@H](C(N)=O)C1  C1–H12   1.086               1.195       -2.690                                      0.162

NCC(=S)C=O

atom  x (Å)   y (Å)   z (Å)   Fx (eV/Å)  Fy (eV/Å)  Fz (eV/Å)
N1    0.457   0.813   -1.713  1.687      2.285      0.888
C2    0.367   -0.196  -0.686  0.042      0.093      0.087
C3    -0.350  0.165   0.592   -0.008     -0.011     0.005
S4    -1.075  1.577   0.906   0.002      -0.002     0.000
C5    -0.381  -0.903  1.648   0.008      0.005      -0.006
O6    0.169   -1.969  1.505   -0.002     -0.013     -0.003
H7    -0.466  1.157   -1.945  0.014      0.117      0.058
H8    1.020   1.695   -1.335  -1.728     -2.503     -1.006
H9    1.369   -0.533  -0.410  -0.007     0.000      -0.006
H10   -0.124  -1.087  -1.085  -0.008     0.023      -0.023
H11   -0.937  -0.638  2.560   -0.001     0.005      0.004

COc1ccnc(O)c1

atom  x (Å)   y (Å)   z (Å)   Fx (eV/Å)  Fy (eV/Å)  Fz (eV/Å)
C1    2.224   -0.627  -1.274  0.013      -0.003     -0.022
O2    1.371   0.505   -1.230  0.015      -0.015     -0.002
C3    0.295   0.426   -0.423  -0.048     0.006      0.021
C4    -0.541  1.552   -0.392  0.017      -0.003     -0.003
C5    -1.650  1.512   0.419   -0.039     0.067      -0.010
N6    -1.987  0.459   1.187   0.002      0.121      -0.067
C7    -1.181  -0.582  1.134   -0.508     -0.159     0.462
O8    -1.496  -1.651  1.896   -4.346     1.072      2.570
C9    -0.023  -0.673  0.355   0.052      -0.034     -0.027
H10   3.015   -0.375  -1.971  -0.006     -0.003     0.005
H11   2.653   -0.831  -0.292  -0.006     0.000      0.007
H12   1.688   -1.508  -1.629  0.004      0.012      0.005
H13   -0.306  2.416   -0.993  -0.002     0.009      -0.004
H14   -2.319  2.361   0.470   0.013      -0.012     -0.003
H15   -2.552  -1.340  2.495   4.826      -1.052     -2.928
H16   0.565   -1.574  0.387   0.014      -0.006     -0.004

CS[C@@H](Br)CC(C)=O

atom  x (Å)   y (Å)   z (Å)   Fx (eV/Å)  Fy (eV/Å)  Fz (eV/Å)
C1    1.199   2.018   -2.516  -1.611     -2.089     -2.412
S2    -0.324  1.376   -1.810  -0.053     -0.025     0.003
C3    0.346   0.425   -0.460  -0.034     0.024      -0.001
Br4   1.253   1.551   0.885   0.003      -0.001     -0.001
C5    -0.762  -0.341  0.229   0.008      0.017      0.019
C6    -0.226  -1.410  1.169   -0.017     0.002      0.000
C7    -1.118  -1.789  2.316   0.015      -0.004     0.006
O8    0.846   -1.934  0.973   0.006      -0.002     -0.006
H9    1.848   1.205   -2.835  -0.042     -0.022     -0.046
H10   1.669   2.597   -1.851  1.730      2.171      2.505
H11   0.915   2.612   -3.381  -0.025     -0.041     -0.041
H12   1.129   -0.246  -0.798  0.023      -0.016     -0.007
H13   -1.357  -0.862  -0.529  -0.003     -0.002     -0.005
H14   -1.431  0.339   0.756   0.008      -0.016     -0.011
H15   -2.132  -1.978  1.961   -0.008     -0.002     -0.001
H16   -0.725  -2.664  2.823   -0.005     0.003      0.001
H17   -1.171  -0.951  3.012   0.003      0.001      -0.001

CC(C)(C)[SiH2]OCOc1ccccc1

atom  x (Å)   y (Å)   z (Å)   Fx (eV/Å)  Fy (eV/Å)  Fz (eV/Å)
C1    2.172   2.322   1.859   -2.664     1.663      -1.442
C2    1.290   1.358   1.056   -0.045     0.052      -0.047
C3    0.726   0.293   1.997   -0.004     -0.005     0.020
C4    0.140   2.136   0.410   -0.002     -0.007     -0.023
Si5   2.372   0.609   -0.277  -0.023     0.018      -0.021
O6    1.530   -0.175  -1.465  0.009      -0.006     0.013
C7    1.301   -1.549  -1.499  0.010      0.006      -0.022
O8    0.353   -1.969  -0.553  -0.019     -0.003     0.008
C9    -0.962  -1.669  -0.800  -0.028     -0.013     0.019
C10   -1.884  -2.286  0.045   0.043      -0.001     0.000
C11   -3.239  -2.047  -0.122  -0.021     -0.010     0.018
C12   -3.686  -1.195  -1.129  -0.002     0.001      -0.002
C13   -2.759  -0.581  -1.961  -0.012     0.002      0.001
C14   -1.393  -0.805  -1.802  0.032      0.001      -0.013
H15   2.947   1.848   2.288   2.841      -1.754     1.570
H16   1.584   2.779   2.659   -0.055     0.037      -0.049
H17   2.568   3.125   1.235   -0.061     0.031      -0.024
H18   1.521   -0.265  2.494   -0.003     -0.001     -0.001
H19   0.120   0.772   2.772   0.007      -0.003     -0.003
H20   0.093   -0.420  1.471   -0.003     0.001      -0.004
H21   -0.523  1.476   -0.150  -0.002     0.002      -0.007
H22   0.507   2.908   -0.271  -0.009     -0.013     0.009
H23   -0.453  2.631   1.183   0.005      0.000      0.009
H24   3.334   -0.351  0.317   0.008      -0.005     0.002
H25   3.095   1.696   -0.967  -0.005     -0.008     0.008
H26   0.962   -1.802  -2.503  0.000      -0.002     -0.005
H27   2.204   -2.103  -1.247  0.007      0.000      0.000
H28   -1.519  -2.949  0.816   -0.006     0.011      -0.013
H29   -3.949  -2.532  0.534   0.009      0.012      -0.010
H30   -4.742  -1.011  -1.259  -0.005     0.005      -0.004
H31   -3.093  0.091   -2.739  0.002      -0.002     0.000
H32   -0.684  -0.291  -2.432  -0.008     -0.009     0.011

COP(=O)(CC(=O)CC(C)(C)C)OC

atom  x (Å)   y (Å)   z (Å)   Fx (eV/Å)  Fy (eV/Å)  Fz (eV/Å)
C1    -0.988  -4.703  0.355   0.002      -0.010     -0.007
O2    0.014   -3.739  -0.002  0.010      -0.012     -0.002
P3    -0.208  -2.240  0.424   0.024      -0.006     -0.005
O4    -1.459  -1.604  0.011   -0.024     0.016      -0.008
C5    1.261   -1.470  -0.271  0.018      -0.005     0.000
C6    1.183   0.032   -0.048  -0.011     -0.026     -0.013
O7    1.607   0.515   0.979   0.007      0.014      0.019
C8    0.522   0.806   -1.161  0.023      -0.016     -0.013
C9    0.153   2.268   -0.908  -0.057     0.147      0.045
C10   -0.790  2.378   0.292   -0.725     2.168      0.170
C11   -0.575  2.770   -2.155  0.028      -0.005     -0.018
C12   1.399   3.123   -0.683  -0.002     0.013      -0.020
O13   0.001   -2.307  1.988   0.005      -0.006     0.004
C14   -0.519  -1.266  2.834   -0.014     0.016      0.005
H15   -1.971  -4.354  0.046   -0.009     0.003      -0.006
H16   -0.971  -4.873  1.429   0.000      0.000      0.012
H17   -0.735  -5.617  -0.170  -0.001     0.008      0.003
H18   2.141   -1.872  0.227   -0.011     0.006      -0.008
H19   1.281   -1.715  -1.333  -0.004     0.004      0.011
H20   1.195   0.733   -2.025  -0.024     0.009      0.023
H21   -0.373  0.236   -1.431  -0.015     -0.011     -0.003
H22   -1.177  3.508   0.405   0.837      -2.462     -0.230
H23   -1.660  1.732   0.158   -0.033     0.093      0.009
H24   -0.288  2.095   1.215   -0.027     0.097      0.013
H25   -0.856  3.817   -2.035  -0.002     -0.006     0.010
H26   -1.483  2.192   -2.336  -0.007     0.002      -0.001
H27   0.062   2.691   -3.038  -0.005     -0.006     0.000
H28   2.074   3.052   -1.538  0.002      -0.002     -0.001
H29   1.936   2.812   0.209   0.004      -0.002     0.007
H30   1.115   4.171   -0.570  0.001      -0.013     0.003
H31   0.199   -0.452  2.886   0.002      0.002      0.001
H32   -1.469  -0.909  2.444   0.010      -0.003     0.000
H33   -0.657  -1.708  3.815   -0.002     -0.005     -0.001

CO[C@@H]1CC[C@@H](C(N)=O)C1

atom  x (Å)   y (Å)   z (Å)   Fx (eV/Å)  Fy (eV/Å)  Fz (eV/Å)
C1    -1.517  1.272   2.566   0.930      1.576      1.530
O2    -0.708  1.352   1.416   0.013      0.060      0.132
C3    -1.190  0.558   0.338   -0.018     -0.020     0.024
C4    -0.904  -0.925  0.550   -0.009     0.004      -0.014
C5    0.611   -1.009  0.368   0.011      -0.023     0.023
C6    0.933   0.033   -0.740  -0.012     -0.006     -0.010
C7    1.253   -0.693  -2.030  -0.001     -0.006     -0.020
N8    2.577   -0.811  -2.319  0.009      0.018      0.032
O9    0.395   -1.187  -2.738  -0.001     0.002      0.005
C10   -0.340  0.892   -0.875  0.025      0.017      -0.018
H11   -1.518  0.271   3.002   0.052      0.049      0.070
H12   -1.070  2.040   3.365   -1.016     -1.734     -1.788
H13   -2.550  1.555   2.338   0.051      0.062      0.056
H14   -2.252  0.771   0.182   -0.019     0.002      -0.010
H15   -1.410  -1.492  -0.232  0.002      0.007      0.001
H16   -1.242  -1.300  1.515   0.001      -0.008     0.009
H17   0.946   -2.011  0.103   -0.005     0.013      -0.002
H18   1.111   -0.719  1.290   0.001      -0.001     -0.008
H19   1.786   0.642   -0.441  0.006      0.011      0.006
H20   2.846   -1.327  -3.136  -0.003     -0.006     -0.005
H21   3.279   -0.390  -1.744  -0.008     -0.007     -0.015
H22   -0.871  0.591   -1.778  -0.003     -0.005     0.005
H23   -0.126  1.957   -0.924  -0.005     -0.008     0.000